## Computed tautomers (gas phase, 298.15 K, from a machine-learned potential, ±0.7 kcal/mol)

tautomer A                         tautomer B                        ΔH (A to B) (kcal/mol)  ΔG (A to B) (kcal/mol)
COC(=O)c1ccc2c(c1)N=CC2C1CC1       COC(=O)c1ccc2c(C3CC3)c[nH]c2c1    -11.7                   -11.9
COC(O)=c1ccc2c(c1)N=CC=2C1CC1      COC(=O)c1ccc2c(C3CC3)c[nH]c2c1    -44.1                   -43.9
COC(=O)C1C=CC2=C(C3CC3)C=NC2=C1    COC(=O)c1ccc2c(C3CC3)c[nH]c2c1    -35.8                   -35.9
COC(=O)c1ccc2c(c1)N=CC2=CO         COC(=O)c1ccc2c(C=O)c[nH]c2c1      -16.3                   -16.3
COC(=O)c1ccc2c(c1)N=CC2C=O         COC(=O)c1ccc2c(C=O)c[nH]c2c1      -17.8                   -17.3
COC(=O)C1C=CC2=C(C=O)C=NC2=C1      COC(=O)c1ccc2c(C=O)c[nH]c2c1      -38.4                   -38.0
COC(O)=c1ccc2c(c1)N=CC=2C=O        COC(=O)c1ccc2c(C=O)c[nH]c2c1      -42.5                   -42.3
COC(=O)C1C=CC2=C(CN)C=NC2=C1       COC(=O)c1ccc2c(CN)c[nH]c2c1       -35.8                   -35.4
COC(O)=c1ccc2c(c1)N=CC=2CN         COC(=O)c1ccc2c(CN)c[nH]c2c1       -44.1                   -43.7
COC(=O)c1ccc2c(c1)N=CC2CN          COC(=O)c1ccc2c(CN)c[nH]c2c1       -10.5                   -10.7
COC(O)=c1ccc2c(c1)N=CC=2N(C)C      COC(=O)c1ccc2c(N(C)C)c[nH]c2c1    -43.1                   -42.7
COC(=O)C1C=CC2=C(N(C)C)C=NC2=C1    COC(=O)c1ccc2c(N(C)C)c[nH]c2c1    -33.2                   -32.9
COC(=O)C1=CCC2=C(NC(C)=O)C=NC2=C1  COC(=O)c1ccc2c(NC(C)=O)c[nH]c2c1  -33.2                   -32.9
C=C(O)NC1=c2ccc(=C(O)OC)cc2N=C1    COC(=O)c1ccc2c(NC(C)=O)c[nH]c2c1  -67.9                   -68.1
COC(O)=C1C=C2N=CC(=NC(C)=O)C2=CC1  COC(=O)c1ccc2c(NC(C)=O)c[nH]c2c1  -67.4                   -66.7
C=C(O)N=C1C=NC2=CC(=C(O)OC)CC=C21  COC(=O)c1ccc2c(NC(C)=O)c[nH]c2c1  -83.2                   -83.4
COC(=O)c1ccc2c(c1)=NCC=2O          COC(=O)c1ccc2c(O)c[nH]c2c1        -22.4                   -23.4
COC(=O)C1=CC2=C(CC1)C(=O)C=N2      COC(=O)c1ccc2c(O)c[nH]c2c1        -33.5                   -34.1
COC(=O)C1=CC2=NC=C(O)C2=CC1        COC(=O)c1ccc2c(O)c[nH]c2c1        -29.5                   -30.2
COC(=O)C1=CC2=NCC(=O)C2C=C1        COC(=O)c1ccc2c(O)c[nH]c2c1        -27.3                   -28.0
C=C(O)OC1=C2C=CC(C(=O)OC)C=C2N=C1  COC(=O)c1ccc2c(OC(C)=O)c[nH]c2c1  -61.2                   -61.3
C=C(O)Oc1c[nH]c2cc(C(=O)OC)ccc12   COC(=O)c1ccc2c(OC(C)=O)c[nH]c2c1  -25.5                   -25.9
COC(=O)C1C=CC2=C(OC(C)=O)C=NC2=C1  COC(=O)c1ccc2c(OC(C)=O)c[nH]c2c1  -35.2                   -34.9
C=C(O)OC1=c2ccc(=C(O)OC)cc2N=C1    COC(=O)c1ccc2c(OC(C)=O)c[nH]c2c1  -70.0                   -70.0
COC(=O)C1C=CC2=C(SC)C=NC2=C1       COC(=O)c1ccc2c(SC)c[nH]c2c1       -35.9                   -35.6
COC(O)=c1ccc2c(c1)N=CC=2SC         COC(=O)c1ccc2c(SC)c[nH]c2c1       -43.2                   -43.0